Conformers, calculated (isolated molecules, atoms numbered as in the SMILES, hydrogens last, machine-learned potential, ±0.4 kJ/mol)

CC(C)(C)[C@@H](O)/C=C/C=O

conformer	shape	energy above the lowest (kJ/mol)
1	C1-C2-C5-O6 179°; C2-C5-O6-H21 -177°; C2-C5-C7-C8 -111°; C7-C8-C9-O10 180°	0.00
2	C1-C2-C5-O6 175°; C2-C5-O6-H21 67°; C2-C5-C7-C8 -129°; C7-C8-C9-O10 -179°	3.11

CC(C)(C)[C@@H](O)/C=C\C=O

conformer	shape	energy above the lowest (kJ/mol)
1	C1-C2-C5-O6 61°; C2-C5-O6-H21 -164°; C2-C5-C7-C8 167°; C7-C8-C9-O10 18°; hydrogen bond O6-H···O10 1.98 Å	0.00
2	C1-C2-C5-O6 59°; C2-C5-O6-H21 -179°; C2-C5-C7-C8 110°; C7-C8-C9-O10 -177°	3.32
3	C1-C2-C5-O6 -180°; C2-C5-O6-H21 -167°; C2-C5-C7-C8 107°; C7-C8-C9-O10 -12°	5.85
4	C1-C2-C5-O6 175°; C2-C5-O6-H21 83°; C2-C5-C7-C8 172°; C7-C8-C9-O10 179°	11.81

CC(C)(C)[C@@H](O)/C=C\CC#N

conformer	shape	energy above the lowest (kJ/mol)
1	C1-C2-C5-O6 -65°; C2-C5-O6-H22 178°; C2-C5-C7-C8 105°; C7-C8-C9-C10 130°	0.00
2	C1-C2-C5-O6 -64°; C2-C5-O6-H22 178°; C2-C5-C7-C8 105°; C7-C8-C9-C10 -113°	0.06
3	C1-C2-C5-O6 -63°; C2-C5-O6-H22 -62°; C2-C5-C7-C8 100°; C7-C8-C9-C10 -114°	1.81
4	C1-C2-C5-O6 58°; C2-C5-O6-H22 82°; C2-C5-C7-C8 169°; C7-C8-C9-C10 -125°	4.88
5	C1-C2-C5-O6 178°; C2-C5-O6-H22 -65°; C2-C5-C7-C8 -101°; C7-C8-C9-C10 -129°	4.89

CC(C)(C)[C@@H](O)/C=C/Cc1ccccc1

conformer	shape	energy above the lowest (kJ/mol)
1	C1-C2-C5-O6 176°; C2-C5-O6-H26 172°; C2-C5-C7-C8 118°; C7-C8-C9-C10 -2°; C8-C9-C10-C11 88°	0.00
2	C1-C2-C5-O6 58°; C2-C5-O6-H26 173°; C2-C5-C7-C8 120°; C7-C8-C9-C10 117°; C8-C9-C10-C11 112°	0.29
3	C1-C2-C5-O6 -63°; C2-C5-O6-H26 174°; C2-C5-C7-C8 116°; C7-C8-C9-C10 114°; C8-C9-C10-C11 95°	0.74
4	C1-C2-C5-O6 180°; C2-C5-O6-H26 174°; C2-C5-C7-C8 124°; C7-C8-C9-C10 121°; C8-C9-C10-C11 -50°	0.81
5	C1-C2-C5-O6 -61°; C2-C5-O6-H26 175°; C2-C5-C7-C8 120°; C7-C8-C9-C10 -120°; C8-C9-C10-C11 -97°	1.38

CC(C)(C)[C@@H](O)/C=C\Cc1ccccc1

conformer	shape	energy above the lowest (kJ/mol)
1	C1-C2-C5-O6 55°; C2-C5-O6-H26 174°; C2-C5-C7-C8 105°; C7-C8-C9-C10 128°; C8-C9-C10-C11 102°	0.00
2	C1-C2-C5-O6 -64°; C2-C5-O6-H26 171°; C2-C5-C7-C8 120°; C7-C8-C9-C10 -128°; C8-C9-C10-C11 78°	0.31
3	C1-C2-C5-O6 -65°; C2-C5-O6-H26 170°; C2-C5-C7-C8 117°; C7-C8-C9-C10 108°; C8-C9-C10-C11 -88°	0.46
4	C1-C2-C5-O6 -60°; C2-C5-O6-H26 170°; C2-C5-C7-C8 124°; C7-C8-C9-C10 -87°; C8-C9-C10-C11 -56°	1.79

CC(C)(C)[C@@H](O)/C=C/Oc1ccccc1

conformer	shape	energy above the lowest (kJ/mol)
1	C1-C2-C5-O6 177°; C2-C5-O6-H26 172°; C2-C5-C7-C8 124°; C7-C8-O9-C10 151°; C8-O9-C10-C11 -28°	0.00
2	C1-C2-C5-O6 -62°; C2-C5-O6-H26 170°; C2-C5-C7-C8 121°; C7-C8-O9-C10 2°; C8-O9-C10-C11 84°	1.01
3	C1-C2-C5-O6 -61°; C2-C5-O6-H26 -62°; C2-C5-C7-C8 -116°; C7-C8-O9-C10 151°; C8-O9-C10-C11 158°	5.26
4	C1-C2-C5-O6 57°; C2-C5-O6-H26 63°; C2-C5-C7-C8 -131°; C7-C8-O9-C10 149°; C8-O9-C10-C11 -26°	6.77